Heats of reaction, computed (isolated molecules, 298.15 K, ±0.3 to 1 kcal/mol)

{"reaction": "CC(CC(=O)O)OC(=O)CBr + CN = CNC(=O)CC(C)OC(=O)CBr + O", "heat_of_reaction_kcal_per_mol": -7.1, "gibbs_energy_of_reaction_kcal_per_mol": -6.2}
{"reaction": "CCOC(=O)C(N)C(C)C + ClCl = CC(Cl)OC(=O)C(N)C(C)C + Cl", "heat_of_reaction_kcal_per_mol": -29.6, "gibbs_energy_of_reaction_kcal_per_mol": -28.8}
{"reaction": "NC(=O)[SiH2]CCc1ccccc1 + C = CCc1ccccc1 + C[SiH2]C(N)=O", "heat_of_reaction_kcal_per_mol": 2.0, "gibbs_energy_of_reaction_kcal_per_mol": -1.9}
{"reaction": "Oc1cc2cccc(C3CC3)c2[nH]1 + ClCl = Oc1cc2cccc(C3(Cl)CC3)c2[nH]1 + Cl", "heat_of_reaction_kcal_per_mol": -29.9, "gibbs_energy_of_reaction_kcal_per_mol": -28.9}
{"reaction": "C=NN + [H][H] = CNN", "heat_of_reaction_kcal_per_mol": -17.3, "gibbs_energy_of_reaction_kcal_per_mol": -8.9}
{"reaction": "ClCC=Cc1cccs1 + C = C=CCCl + Cc1cccs1", "heat_of_reaction_kcal_per_mol": 8.1, "gibbs_energy_of_reaction_kcal_per_mol": 5.7}
{"reaction": "OCCCC=S = O=CCCC=S + [H][H]", "heat_of_reaction_kcal_per_mol": 17.0, "gibbs_energy_of_reaction_kcal_per_mol": 8.7}
{"reaction": "CS(=O)(=O)c1ncccc1Cc1ccccc1 + ClCl = O=S(=O)(CCl)c1ncccc1Cc1ccccc1 + Cl", "heat_of_reaction_kcal_per_mol": -22.0, "gibbs_energy_of_reaction_kcal_per_mol": -21.3}